Deprotonation enthalpies, computed (gas phase, 298.15 K, ±1.9 kJ/mol)

**O=C1CCC(C2CC2)N1**

| ion formed | atom | deprotonation enthalpy (kJ/mol) |
| --- | --- | --- |
| O=C1CCC(C2CC2)[N-]1 | N | 1504.8 |
| O=C1[CH-]CC(C2CC2)N1 | C | 1572.8 |

**NCC#CCF**

| ion formed | atom | deprotonation enthalpy (kJ/mol) |
| --- | --- | --- |
| [NH-]CC#CCF | N | 1624.0 |

**C=Cc1cscc1N**

| ion formed | atom | deprotonation enthalpy (kJ/mol) |
| --- | --- | --- |
| C=Cc1cscc1[NH-] | N | 1525.9 |

**CON1CCCC1=O**

| ion formed | atom | deprotonation enthalpy (kJ/mol) |
| --- | --- | --- |
| CON1CC[CH-]C1=O | C | 1539.0 |